Calculated bond dissociation enthalpy by substituent (gas phase, 298.15 K, from a machine-learned potential, ±0.5 kcal/mol):

substituent: molecule | product | bond dissociation enthalpy (kcal/mol)
- dimethylamino: CN(C)c1ccc2cc(CO)oc2c1 | CN(C)c1ccc2[c]c(CO)oc2c1 + [H] | 120.0
- amino: Nc1ccc2cc(CO)oc2c1 | Nc1ccc2[c]c(CO)oc2c1 + [H] | 120.0
- aminomethyl: NCc1ccc2cc(CO)oc2c1 | NCc1ccc2[c]c(CO)oc2c1 + [H] | 120.1
- tert-butyl: CC(C)(C)c1ccc2cc(CO)oc2c1 | CC(C)(C)c1ccc2[c]c(CO)oc2c1 + [H] | 120.1
- cyclopropyl: OCc1cc2ccc(C3CC3)cc2o1 | OCc1[c]c2ccc(C3CC3)cc2o1 + [H] | 120.1
- isopropyl: CC(C)c1ccc2cc(CO)oc2c1 | CC(C)c1ccc2[c]c(CO)oc2c1 + [H] | 120.1
- methoxy: COc1ccc2cc(CO)oc2c1 | COc1ccc2[c]c(CO)oc2c1 + [H] | 120.1
- ethyl: CCc1ccc2cc(CO)oc2c1 | CCc1ccc2[c]c(CO)oc2c1 + [H] | 120.1
- methyl: Cc1ccc2cc(CO)oc2c1 | Cc1ccc2[c]c(CO)oc2c1 + [H] | 120.1
- benzyl: OCc1cc2ccc(Cc3ccccc3)cc2o1 | OCc1[c]c2ccc(Cc3ccccc3)cc2o1 + [H] | 120.2
- acetamido: CC(=O)Nc1ccc2cc(CO)oc2c1 | CC(=O)Nc1ccc2[c]c(CO)oc2c1 + [H] | 120.2
- hydroxy: OCc1cc2ccc(O)cc2o1 | OCc1[c]c2ccc(O)cc2o1 + [H] | 120.2
- phenyl: OCc1cc2ccc(-c3ccccc3)cc2o1 | OCc1[c]c2ccc(-c3ccccc3)cc2o1 + [H] | 120.2
- H: OCc1cc2ccccc2o1 | OCc1[c]c2ccccc2o1 + [H] | 120.2
- methylthio: CSc1ccc2cc(CO)oc2c1 | CSc1ccc2[c]c(CO)oc2c1 + [H] | 120.2
- vinyl: C=Cc1ccc2cc(CO)oc2c1 | C=Cc1ccc2[c]c(CO)oc2c1 + [H] | 120.3
- hydroxymethyl: OCc1ccc2cc(CO)oc2c1 | OCc1ccc2[c]c(CO)oc2c1 + [H] | 120.3
- acetoxy: CC(=O)Oc1ccc2cc(CO)oc2c1 | CC(=O)Oc1ccc2[c]c(CO)oc2c1 + [H] | 120.3
- mercapto: OCc1cc2ccc(S)cc2o1 | OCc1[c]c2ccc(S)cc2o1 + [H] | 120.3
- fluoro: OCc1cc2ccc(F)cc2o1 | OCc1[c]c2ccc(F)cc2o1 + [H] | 120.4
- carbamoyl: NC(=O)c1ccc2cc(CO)oc2c1 | NC(=O)c1ccc2[c]c(CO)oc2c1 + [H] | 120.4
- ethynyl: C#Cc1ccc2cc(CO)oc2c1 | C#Cc1ccc2[c]c(CO)oc2c1 + [H] | 120.4
- acetyl: CC(=O)c1ccc2cc(CO)oc2c1 | CC(=O)c1ccc2[c]c(CO)oc2c1 + [H] | 120.4
- methoxycarbonyl: COC(=O)c1ccc2cc(CO)oc2c1 | COC(=O)c1ccc2[c]c(CO)oc2c1 + [H] | 120.4
- chloro: OCc1cc2ccc(Cl)cc2o1 | OCc1[c]c2ccc(Cl)cc2o1 + [H] | 120.4
- bromo: OCc1cc2ccc(Br)cc2o1 | OCc1[c]c2ccc(Br)cc2o1 + [H] | 120.5
- carboxy: O=C(O)c1ccc2cc(CO)oc2c1 | O=C(O)c1ccc2[c]c(CO)oc2c1 + [H] | 120.5
- formyl: O=Cc1ccc2cc(CO)oc2c1 | O=Cc1ccc2[c]c(CO)oc2c1 + [H] | 120.5
- trifluoromethyl: OCc1cc2ccc(C(F)(F)F)cc2o1 | OCc1[c]c2ccc(C(F)(F)F)cc2o1 + [H] | 120.6
- methylsulfonyl: CS(=O)(=O)c1ccc2cc(CO)oc2c1 | CS(=O)(=O)c1ccc2[c]c(CO)oc2c1 + [H] | 120.6
- cyano: N#Cc1ccc2cc(CO)oc2c1 | N#Cc1ccc2[c]c(CO)oc2c1 + [H] | 120.7
- nitro: O=[N+]([O-])c1ccc2cc(CO)oc2c1 | O=[N+]([O-])c1ccc2[c]c(CO)oc2c1 + [H] | 120.8